# Computed geometry (gas phase, Å, at the energy minimum)

## CC(=O)/C=C(\O)C[S@](C)=O, C6H10O3S

Rotational constants (GHz): 2.020, 0.676, 0.595

20
CC(=O)/C=C(\O)C[S@](C)=O C6H10O3S
C -2.082 1.900 -1.592
C -1.490 1.326 -0.338
O -1.471 1.990 0.707
C -0.949 -0.016 -0.392
C -0.373 -0.567 0.709
O -0.287 0.067 1.876
C 0.290 -1.895 0.699
S 1.925 -1.871 -0.131
C 2.623 -0.470 0.746
O 1.698 -1.431 -1.525
H -1.366 1.827 -2.410
H -2.362 2.935 -1.427
H -2.961 1.322 -1.876
H -0.950 -0.568 -1.317
H -0.723 0.949 1.730
H -0.271 -2.625 0.120
H 0.445 -2.261 1.713
H 3.639 -0.360 0.375
H 2.626 -0.671 1.815
H 2.040 0.419 0.518

## CC(=O)/C=C(\O)Cc1ccccc1, C11H12O2

Rotational constants (GHz): 1.465, 0.437, 0.383

25
CC(=O)/C=C(\O)Cc1ccccc1 C11H12O2
C 0.951 -3.171 1.590
C 0.060 -2.870 0.418
O -0.534 -3.787 -0.164
C -0.067 -1.490 0.003
C -0.857 -1.157 -1.053
O -1.535 -2.060 -1.748
C -1.064 0.237 -1.568
C -0.417 1.313 -0.744
C -1.079 1.847 0.361
C -0.475 2.821 1.147
C 0.804 3.273 0.836
C 1.471 2.748 -0.264
C 0.862 1.774 -1.049
H 0.868 -4.219 1.858
H 1.984 -2.940 1.328
H 0.682 -2.542 2.439
H 0.462 -0.718 0.537
H -1.325 -2.937 -1.330
H -2.143 0.395 -1.630
H -0.692 0.260 -2.594
H -2.073 1.496 0.606
H -1.001 3.229 1.998
H 1.273 4.033 1.444
H 2.462 3.098 -0.515
H 1.383 1.367 -1.906